Heats of reaction (calculated, isolated molecules, 298.15 K, from a machine-learned potential, ±0.02 eV)

| reaction | type | reaction enthalpy (eV) |
| --- | --- | --- |
| CCC1COO1 + methane, C ⇌ ethane, CC + CC1COO1 | exchange of groups with methane | 0.115 |
| CCC1COO1 + chlorine, ClCl ⇌ CCC1(Cl)COO1 + hydrogen chloride, Cl | chlorination of a saturated carbon | -1.444 |
| CCC1COO1 + chlorine, ClCl ⇌ ClCCC1COO1 + hydrogen chloride, Cl | chlorination of a saturated carbon | -1.236 |
| CC(C)(C)C=[O+][O-] + methane, C ⇌ C=[O+][O-] + neopentane, CC(C)(C)C | exchange of groups with methane | 0.411 |
| CC(C)(C)C=[O+][O-] + chlorine, ClCl ⇌ CC(C)(C=[O+][O-])CCl + hydrogen chloride, Cl | chlorination of a saturated carbon | -1.233 |
| CC(C)(C)C=[O+][O-] + methane, C ⇌ ethane, CC + CC(C)C=[O+][O-] | exchange of groups with methane | 0.136 |